**Calculated bonds broken and formed (isolated molecules, 298.15 K, bond dissociation enthalpies in kJ/mol, ±2 kJ/mol)**

CP(C)(=O)CC(F)F + BrBr (bromine) → FC(F)Br + CP(C)(=O)CBr
Broken: C-C in CP(C)(=O)CC(F)F 399, Br-Br in BrBr (bromine) 192
Formed: C-Br in FC(F)Br 293, C-Br in CP(C)(=O)CBr 292
ΔH = 591 - 585 = 6 kJ/mol

CP(C)(=O)CC(N)=O + [H][H] (hydrogen) → CP(C)(C)=O (trimethylphosphine oxide) + NC=O (formamide)
Broken: C-C in CP(C)(=O)CC(N)=O 383, H-H in [H][H] (hydrogen) 435
Formed: C-H in CP(C)(C)=O (trimethylphosphine oxide) 431, C-H in NC=O (formamide) 393
ΔH = 818 - 824 = -6 kJ/mol

CP(C)(=O)CCC(=O)O + C (methane) → CO (methanol) + CP(C)(=O)CCC=O
Broken: O-C in CP(C)(=O)CCC(=O)O 464, C-H in C (methane) 438
Formed: O-C in CO (methanol) 384, C-H in CP(C)(=O)CCC=O 377
ΔH = 902 - 761 = 141 kJ/mol